**Calculated bond dissociation enthalpies (gas phase, 298.15 K, ±2 kJ/mol)**

**CCCNC(=O)OCc1ccccc1**

bond: radicals formed | bond dissociation enthalpy (kJ/mol)
C-C: [CH3] + [CH2]CNC(=O)OCc1ccccc1 | 378.8
C-C: [CH2]C + [CH2]NC(=O)OCc1ccccc1 | 348.9
C-N: [CH2]CC + [NH]C(=O)OCc1ccccc1 | 404.7
C-N: CCC[NH] + O=[C]OCc1ccccc1 | 425.5
C-O: CCCN[C]=O + [O]Cc1ccccc1 | 416.1
C-O: CCCNC([O])=O + [CH2]c1ccccc1 | 319.6
C-C: [CH2]OC(=O)NCCC + [c]1ccccc1 | 425.6
C-H: [CH2]CCNC(=O)OCc1ccccc1 + [H] | 424.3
C-H: C[CH]CNC(=O)OCc1ccccc1 + [H] | 417.0
C-H: CC[CH]NC(=O)OCc1ccccc1 + [H] | 397.5
N-H: CCC[N]C(=O)OCc1ccccc1 + [H] | 449.3
C-H: CCCNC(=O)O[CH]c1ccccc1 + [H] | 360.1
C-H: CCCNC(=O)OCc1[c]cccc1 + [H] | 471.5
C-H: CCCNC(=O)OCc1c[c]ccc1 + [H] | 471.1
C-H: CCCNC(=O)OCc1cc[c]cc1 + [H] | 471.4

**CCCOC(=O)NC**

C-C: [CH3] + [CH2]COC(=O)NC | 379.6
C-C: [CH2]C + [CH2]OC(=O)NC | 371.6
C-O: [CH2]CC + CNC([O])=O | 374.5
C-O: CCC[O] + CN[C]=O | 414.8
C-N: CCCO[C]=O + C[NH] | 422.5
C-N: CCCOC([NH])=O + [CH3] | 395.8
C-H: [CH2]CCOC(=O)NC + [H] | 425.1
C-H: C[CH]COC(=O)NC + [H] | 416.3
C-H: CC[CH]OC(=O)NC + [H] | 409.8
N-H: CCCOC(=O)[N]C + [H] | 447.9
C-H: [CH2]NC(=O)OCCC + [H] | 392.9